**Reaction enthalpies from bond strengths (computed, gas phase, 298.15 K, bond dissociation enthalpies in kJ/mol, machine-learned potential, ±2 kJ/mol)**

CC(=O)NCOCN + S → NS + COCNC(C)=O: ΔH 70 kJ/mol
  broken: N-C in CC(=O)NCOCN 379, S-H in S 380
  formed: N-S in NS 279, C-H in COCNC(C)=O 410

CC(=O)OCOCBr + S → CS + O=COCOCBr: ΔH 52 kJ/mol
  broken: C-C in CC(=O)OCOCBr 393, S-H in S 380
  formed: C-S in CS 311, C-H in O=COCOCBr 410

CC(=O)OCOCC#N + Br → CC(=O)OBr + COCC#N: ΔH 159 kJ/mol
  broken: O-C in CC(=O)OCOCC#N 382, Br-H in Br 365
  formed: O-Br in CC(=O)OBr 178, C-H in COCC#N 410

CC(=O)OCOCC=O + F → O=CCOCF + CC(=O)O: ΔH 6 kJ/mol
  broken: C-O in CC(=O)OCOCC=O 377, F-H in F 570
  formed: C-F in O=CCOCF 484, O-H in CC(=O)O 457

CC(=O)OCOCCN + S → NCCS + CC(=O)OCO: ΔH -24 kJ/mol
  broken: C-O in CC(=O)OCOCCN 363, S-H in S 380
  formed: C-S in NCCS 317, O-H in CC(=O)OCO 450

CC(=O)OCOCCO + N → CC(=O)OCN + OCCO: ΔH 5 kJ/mol
  broken: C-O in CC(=O)OCOCCO 376, N-H in N 449
  formed: C-N in CC(=O)OCN 378, O-H in OCCO 442